## Vibrations (calculated, gas phase, harmonic)

### C[C@H](O)[C@H](O)c1ccccc1, C9H12O2

Frequencies (harmonic, cm-1): 48, 76, 106, 224, 232, 253, 259, 290, 335, 400, 410, 437, 463, 519, 626, 634, 680, 713, 757, 839, 858, 864, 935, 958, 992, 1008, 1018, 1020, 1050, 1092, 1114, 1130, 1140, 1173, 1196, 1226, 1243, 1261, 1328, 1348, 1362, 1377, 1405, 1430, 1446, 1486, 1496, 1508, 1536, 1634, 1657, 3003, 3023, 3040, 3115, 3139, 3166, 3183, 3193, 3206, 3218, 3804, 3852
Zero-point energy: 511.6 kJ/mol
Entropy at 298.15 K (vibrations below 60 cm^-1 counted as 60): 419.8 J/(mol K)
Rotational constants (GHz): 2.357, 0.684, 0.643

### C[C@H](O)[C@@H](O)c1ccccc1, C9H12O2

Frequencies (harmonic, cm-1): 48, 77, 95, 211, 220, 239, 274, 319, 346, 378, 411, 448, 461, 530, 555, 627, 647, 713, 772, 854, 864, 887, 936, 951, 992, 1008, 1018, 1047, 1060, 1085, 1101, 1115, 1162, 1174, 1197, 1231, 1251, 1297, 1313, 1347, 1353, 1388, 1397, 1416, 1448, 1489, 1496, 1507, 1532, 1634, 1654, 2994, 3019, 3048, 3128, 3140, 3172, 3182, 3191, 3199, 3209, 3812, 3847
Zero-point energy: 511.5 kJ/mol
Entropy at 298.15 K (vibrations below 60 cm^-1 counted as 60): 421.6 J/(mol K)
Rotational constants (GHz): 2.236, 0.689, 0.625